Calculated geometry of COC(=O)[C@@H]1CC[C@H](S(C)(=O)=O)C1, C8H14O4S (isolated molecules, Å, at the energy minimum):

27
C8H14O4S
C -1.490 2.206 2.305
O -1.757 1.569 1.049
C -1.553 0.248 1.046
O -1.301 -0.396 2.033
C -1.710 -0.325 -0.351
C -1.268 -1.783 -0.391
C 0.259 -1.680 -0.418
C 0.547 -0.437 -1.283
S 1.794 0.626 -0.587
C 3.202 -0.426 -0.404
O 2.116 1.630 -1.560
O 1.365 1.026 0.726
C -0.781 0.357 -1.366
H -0.447 2.056 2.569
H -2.129 1.796 3.083
H -1.700 3.257 2.147
H -2.755 -0.187 -0.632
H -1.637 -2.244 -1.309
H -1.628 -2.354 0.460
H 0.745 -2.571 -0.808
H 0.608 -1.512 0.602
H 0.917 -0.691 -2.275
H 2.976 -1.218 0.303
H 3.478 -0.823 -1.377
H 3.995 0.211 -0.019
H -1.193 0.248 -2.367
H -0.654 1.419 -1.174

Rotational constants (GHz): 1.080, 0.598, 0.494